Bonds broken and formed, computed (isolated molecules, 298.15 K, bond dissociation enthalpies in kJ/mol, ±1.9 kJ/mol):

CC(=O)C1COO1 + OO -> O=C(O)C1COO1 + CO: ΔH -269 kJ/mol
  broken: C-C in CC(=O)C1COO1 365, O-O in OO 210
  formed: C-O in O=C(O)C1COO1 460, C-O in CO 384

CC(=O)CC1COO1 + CCl -> CC1COO1 + CC(=O)CCl: ΔH 7 kJ/mol
  broken: C-C in CC(=O)CC1COO1 350, C-Cl in CCl 350
  formed: C-C in CC1COO1 374, C-Cl in CC(=O)CCl 319

CN(C)C1COO1 + N -> NC1COO1 + CNC: ΔH 19 kJ/mol
  broken: C-N in CN(C)C1COO1 354, N-H in N 449
  formed: C-N in NC1COO1 391, N-H in CNC 393

COC1COO1 + O -> COO + C1COO1: ΔH 293 kJ/mol
  broken: O-C in COC1COO1 381, O-H in O 496
  formed: O-O in COO 184, C-H in C1COO1 400

CP(C)C1COO1 + Cl -> CP(CCl)C1COO1 + [H][H]: ΔH 78 kJ/mol
  broken: C-H in CP(C)C1COO1 416, Cl-H in Cl 431
  formed: C-Cl in CP(CCl)C1COO1 334, H-H in [H][H] 435